Distorted molecules: calculated positions (Å), relaxed positions (Å), forces (kcal/mol/Å, ±0.2) and work on the way back, half of force times distance (kcal/mol); atoms in the order of the SMILES, hydrogens last

# CP(C)/C=N\CC1CCC1

atom  x (Å)   y (Å)   z (Å)   x0 (Å)  y0 (Å)  z0 (Å)  Fx (kcal/mol/Å)  Fy (kcal/mol/Å)  Fz (kcal/mol/Å)  work (kcal/mol)
C1    0.689   3.342   1.628   0.701   3.368   1.577   8.5              28.3             -42.3            1.5
P2    0.327   1.580   1.437   0.316   1.582   1.407   -8.7             -14.2            -8.3             0.2
C3    1.604   0.842   2.506   1.603   0.887   2.528   17.3             30.0             41.7             1.1
C4    1.169   1.327   -0.190  1.177   1.319   -0.208  0.0              -8.2             -8.0             0.1
N5    1.264   0.254   -0.880  1.287   0.243   -0.877  -0.7             -7.9             15.8             0.1
C6    0.657   -1.000  -0.345  0.661   -0.968  -0.376  0.9              35.3             -35.4            1.1
C7    -0.312  -1.486  -1.394  -0.311  -1.493  -1.409  11.1             -13.2            4.3              0.0
C8    -1.576  -0.655  -1.622  -1.603  -0.682  -1.656  -0.7             -10.4            -58.3            1.1
C9    -2.339  -1.978  -1.801  -2.365  -2.021  -1.775  -22.9            -17.8            41.3             1.2
C10   -1.186  -2.715  -1.032  -1.195  -2.701  -1.030  -9.2             35.3             -5.0             0.3
H11   0.110   3.925   0.833   0.112   3.936   0.858   12.8             -18.6            25.6             0.2
H12   0.395   3.705   2.595   0.418   3.699   2.576   -2.1             3.3              9.4              -0.1
H13   1.759   3.583   1.426   1.759   3.582   1.421   -13.8            -4.6             8.3              0.0
H14   1.360   1.127   3.583   1.342   1.138   3.555   5.1              -7.3             -29.0            0.3
H15   2.613   1.274   2.302   2.595   1.279   2.304   -15.1            -10.1            1.0              0.1
H16   1.647   -0.233  2.491   1.622   -0.198  2.439   -1.6             -8.7             -6.6             0.0
H17   1.638   2.205   -0.642  1.633   2.210   -0.648  -2.3             2.0              1.4              0.0
H18   1.445   -1.704  -0.211  1.451   -1.703  -0.200  14.6             -12.6            5.6              0.1
H19   0.136   -0.814  0.570   0.124   -0.813  0.569   -9.0             -0.9             19.1             0.0
H20   0.219   -1.707  -2.322  0.212   -1.671  -2.349  -0.7             7.1              -0.5             0.1
H21   -1.624  0.009   -2.524  -1.624  -0.002  -2.503  5.5              -6.8             23.8             0.3
H22   -1.878  -0.156  -0.743  -1.891  -0.139  -0.754  -7.4             16.2             21.8             0.1
H23   -3.359  -2.045  -1.333  -3.355  -2.085  -1.330  20.7             1.2              -12.0            0.0
H24   -2.391  -2.364  -2.795  -2.419  -2.354  -2.809  -0.8             3.1              -18.8            0.2
H25   -1.369  -2.696  0.031   -1.374  -2.725  0.047   -3.4             -6.2             9.0              0.2
H26   -0.851  -3.673  -1.364  -0.879  -3.689  -1.359  1.8              -14.2            -3.8             0.1

Sum of the work: 8.3 kcal/mol. Energy above the relaxed shape: 8.3 kcal/mol

# NCCC(=S)[N+](=O)[O-]

atom  x (Å)   y (Å)   z (Å)   x0 (Å)  y0 (Å)  z0 (Å)  Fx (kcal/mol/Å)  Fy (kcal/mol/Å)  Fz (kcal/mol/Å)  work (kcal/mol)
N1    0.049   -1.525  -1.157  0.056   -1.511  -1.179  12.8             3.4              9.1              0.0
C2    0.516   -1.098  0.169   0.515   -1.122  0.139   -15.8            -21.0            -25.3            0.6
C3    -0.415  -0.178  0.940   -0.416  -0.182  0.932   -18.7            -4.9             1.1              0.0
C4    -0.721  1.070   0.195   -0.701  1.083   0.199   33.4             -1.1             5.1              0.3
S5    -2.071  1.729   -0.260  -2.094  1.714   -0.269  -27.9            9.2              -7.6             0.3
N6    0.558   1.791   -0.165  0.563   1.802   -0.142  3.8              3.5              10.1             0.1
O7    1.118   2.365   0.766   1.126   2.365   0.780   -5.4             -6.8             -12.2            -0.1
O8    0.937   1.727   -1.322  0.944   1.735   -1.297  -0.6             0.4              4.1              0.1
H9    -0.887  -1.878  -1.148  -0.876  -1.902  -1.149  -9.8             -4.1             4.2              0.0
H10   0.067   -0.749  -1.782  0.039   -0.720  -1.809  -0.3             10.9             -12.6            0.3
H11   1.490   -0.672  0.021   1.496   -0.659  0.031   9.9              8.0              2.6              0.1
H12   0.643   -2.018  0.708   0.657   -2.017  0.743   3.7              -5.1             15.6             0.3
H13   -1.386  -0.657  1.164   -1.369  -0.665  1.139   11.7             1.9              -3.2             0.1
H14   0.057   0.076   1.878   0.062   0.076   1.882   3.2              5.6              9.1              0.0

Sum of the work: 2.2 kcal/mol. Energy above the relaxed shape: 2.2 kcal/mol

# CC(=O)N[C@@H]1N[C@H]1c1ccc(F)cc1

atom  x (Å)   y (Å)   z (Å)   x0 (Å)  y0 (Å)  z0 (Å)  Fx (kcal/mol/Å)  Fy (kcal/mol/Å)  Fz (kcal/mol/Å)  work (kcal/mol)
C1    0.762   -2.469  3.624   0.884   -2.514  3.551   83.9             -43.9            -117.7           10.4
C2    0.465   -1.406  2.573   0.500   -1.435  2.573   2.1              -30.1            35.9             0.5
O3    1.049   -0.357  2.584   1.041   -0.341  2.557   11.8             34.1             -4.6             0.3
N4    -0.486  -1.710  1.677   -0.494  -1.742  1.699   -0.7             -99.6            45.8             2.1
C5    -0.874  -0.814  0.762   -0.882  -0.797  0.709   -35.7            77.1             -52.7            2.2
N6    -1.529  -1.405  -0.399  -1.537  -1.380  -0.451  12.8             6.1              -10.6            0.3
C7    -0.208  -0.711  -0.551  -0.205  -0.749  -0.599  6.3              -26.3            -10.0            0.7
C8    -0.071  0.556   -1.297  -0.057  0.557   -1.296  11.4             22.5             35.0             0.1
C9    0.561   1.595   -0.641  0.567   1.620   -0.641  7.1              15.9             18.5             0.2
C10   0.705   2.859   -1.291  0.735   2.843   -1.281  -0.6             -76.0            52.7             0.9
C11   0.254   2.976   -2.517  0.270   2.979   -2.576  -21.2            -6.0             -60.4            1.6
F12   0.374   4.109   -3.176  0.425   4.159   -3.200  4.7              30.9             -12.2            1.0
C13   -0.348  1.926   -3.218  -0.352  1.946   -3.256  2.6              107.3            -69.2            2.4
C14   -0.507  0.821   -2.588  -0.510  0.729   -2.603  -60.4            -197.3           3.8              9.1
H15   0.251   -3.395  3.489   0.241   -3.389  3.494   -19.2            -9.4             5.9              0.1
H16   0.817   -2.113  4.551   0.843   -2.099  4.555   -5.5             33.6             84.0             0.3
H17   1.905   -2.802  3.368   1.912   -2.808  3.356   -56.5            20.1             14.1             -0.3
H18   -0.843  -2.700  1.651   -0.898  -2.661  1.660   9.5              44.1             -2.4             0.6
H19   -1.281  0.139   1.166   -1.256  0.138   1.105   6.1              -16.8            -6.8             0.3
H20   -2.146  -0.730  -0.817  -2.251  -0.743  -0.786  -18.8            2.0              5.0              1.1
H21   0.585   -1.423  -0.721  0.578   -1.480  -0.764  4.1              -2.4             1.2              0.0
H22   0.929   1.459   0.414   0.918   1.480   0.373   -9.1             3.7              -28.9            0.7
H23   1.183   3.594   -0.784  1.212   3.677   -0.791  28.4             53.4             27.7             2.5
H24   -0.704  2.122   -4.248  -0.696  2.101   -4.267  7.5              -5.8             19.6             -0.1
H25   -1.032  -0.158  -3.123  -0.990  -0.094  -3.115  29.3             62.9             26.5             2.7

Sum of the work: 39.7 kcal/mol. Energy above the relaxed shape: 40.2 kcal/mol